# Conformers of C=CC[SiH2]OCF, calculated (gas phase, atoms numbered as in the SMILES, hydrogens last, ±0.1 kcal/mol)

| conformer | shape | relative energy (kcal/mol) |
| --- | --- | --- |
| 1 | C1-C2-C3-Si4 99°; C2-C3-Si4-O5 175°; C3-Si4-O5-C6 -83°; Si4-O5-C6-F7 65° | 0.00 |
| 2 | C1-C2-C3-Si4 -100°; C2-C3-Si4-O5 -173°; C3-Si4-O5-C6 -85°; Si4-O5-C6-F7 65° | 0.02 |
| 3 | C1-C2-C3-Si4 106°; C2-C3-Si4-O5 54°; C3-Si4-O5-C6 77°; Si4-O5-C6-F7 -68° | 0.15 |
| 4 | C1-C2-C3-Si4 107°; C2-C3-Si4-O5 68°; C3-Si4-O5-C6 -94°; Si4-O5-C6-F7 77° | 0.44 |
| 5 | C1-C2-C3-Si4 117°; C2-C3-Si4-O5 -58°; C3-Si4-O5-C6 -39°; Si4-O5-C6-F7 -54° | 0.50 |